**Bonds broken and formed (computed, gas phase, 298.15 K, bond dissociation enthalpies in kJ/mol, ±2 kJ/mol)**

CC(=O)OC1CC(C=O)C(=O)O1 + C → COC(C)=O + O=CC1CCOC1=O: ΔH 47 kJ/mol
  broken: O-C in CC(=O)OC1CC(C=O)C(=O)O1 383, C-H in C 438
  formed: O-C in COC(C)=O 365, C-H in O=CC1CCOC1=O 409